Conformers, calculated (gas phase, atoms numbered as in the SMILES, hydrogens last, machine-learned potential, ±0.1 kcal/mol):

**CSCO/C=C/C(C)(C)C**

| conformer | shape | energy above the lowest (kcal/mol) |
| --- | --- | --- |
| 1 | C1-S2-C3-O4 -67°; S2-C3-O4-C5 -76°; C3-O4-C5-C6 2°; C5-C6-C7-C8 -120° | 0.00 |
| 2 | C1-S2-C3-O4 -63°; S2-C3-O4-C5 -69°; C3-O4-C5-C6 -170°; C5-C6-C7-C8 0° | 0.35 |
| 3 | C1-S2-C3-O4 -67°; S2-C3-O4-C5 179°; C3-O4-C5-C6 3°; C5-C6-C7-C8 -119° | 0.74 |
| 4 | C1-S2-C3-O4 68°; S2-C3-O4-C5 -173°; C3-O4-C5-C6 -157°; C5-C6-C7-C8 -2° | 2.56 |
| 5 | C1-S2-C3-O4 68°; S2-C3-O4-C5 179°; C3-O4-C5-C6 157°; C5-C6-C7-C8 1° | 2.61 |

**CSCO/C=C\C(C)(C)C**

| conformer | shape | energy above the lowest (kcal/mol) |
| --- | --- | --- |
| 1 | C1-S2-C3-O4 62°; S2-C3-O4-C5 69°; C3-O4-C5-C6 -170°; C5-C6-C7-C8 10° | 0.00 |
| 2 | C1-S2-C3-O4 63°; S2-C3-O4-C5 68°; C3-O4-C5-C6 176°; C5-C6-C7-C8 129° | 0.19 |
| 3 | C1-S2-C3-O4 78°; S2-C3-O4-C5 -87°; C3-O4-C5-C6 156°; C5-C6-C7-C8 -179° | 0.49 |
| 4 | C1-S2-C3-O4 67°; S2-C3-O4-C5 -175°; C3-O4-C5-C6 -177°; C5-C6-C7-C8 -60° | 1.13 |